# Reaction enthalpies from bond strengths, computed (isolated molecules, 298.15 K, bond dissociation enthalpies in kcal/mol, from a machine-learned potential, ±0.5 kcal/mol)

O=C(O)CC#CCF + bromine (BrBr) -> FCC#CBr + O=C(O)CBr: ΔH 7.3 kcal/mol
  broken: C-C in O=C(O)CC#CCF 119.2, Br-Br in bromine (BrBr) 46.0
  formed: C-Br in FCC#CBr 95.9, C-Br in O=C(O)CBr 62.0

C=CCCCCC[N+](=O)[O-] + hydrogen ([H][H]) -> CCCCC[N+](=O)[O-] + ethylene (C=C): ΔH -7.6 kcal/mol
  broken: C-C in C=CCCCCC[N+](=O)[O-] 100.8, H-H in hydrogen ([H][H]) 104.1
  formed: C-H in CCCCC[N+](=O)[O-] 102.0, C-H in ethylene (C=C) 110.5

C=CN(C)COC(C)=O + hydrogen ([H][H]) -> C=CNCOC(C)=O + methane (C): ΔH -17.6 kcal/mol
  broken: N-C in C=CN(C)COC(C)=O 73.6, H-H in hydrogen ([H][H]) 104.1
  formed: N-H in C=CNCOC(C)=O 90.6, C-H in methane (C) 104.7

O=C(C[SiH3])OC(=O)CCc1ccccc1 + chloromethane (CCl) -> CCCC(=O)OC(=O)C[SiH3] + chlorobenzene (Clc1ccccc1): ΔH 1.5 kcal/mol
  broken: C-C in O=C(C[SiH3])OC(=O)CCc1ccccc1 105.7, C-Cl in chloromethane (CCl) 83.6
  formed: C-C in CCCC(=O)OC(=O)C[SiH3] 90.9, C-Cl in chlorobenzene (Clc1ccccc1) 96.9